## Conformers, calculated (gas phase, atoms numbered as in the SMILES, hydrogens last, ±0.004 eV)

### COCC(=O)/C=C(/O)C(F)F

conformer: shape, energy above the lowest (eV)
1: C1-O2-C3-C4 180°; O2-C3-C4-O5 176°; C3-C4-C6-C7 -172°; C6-C7-O8-H18 -172°; C6-C7-C9-F10 152°, 0.000
2: C1-O2-C3-C4 73°; O2-C3-C4-O5 -154°; C3-C4-C6-C7 175°; C6-C7-O8-H18 173°; C6-C7-C9-F10 89°, 0.003
3: C1-O2-C3-C4 74°; O2-C3-C4-O5 -156°; C3-C4-C6-C7 -175°; C6-C7-O8-H18 -172°; C6-C7-C9-F10 -91°, 0.003
4: C1-O2-C3-C4 75°; O2-C3-C4-O5 -1°; C3-C4-C6-C7 -174°; C6-C7-O8-H18 -172°; C6-C7-C9-F10 155°, 0.034
5: C1-O2-C3-C4 -76°; O2-C3-C4-O5 1°; C3-C4-C6-C7 -176°; C6-C7-O8-H18 -172°; C6-C7-C9-F10 152°, 0.042

### COCC(=O)/C=C(\O)C(F)F

1: C1-O2-C3-C4 179°; O2-C3-C4-O5 176°; C3-C4-C6-C7 -179°; C6-C7-O8-H18 1°; C6-C7-C9-F10 -112°; hydrogen bond O8-H···O5 1.66 Å, 0.000
2: C1-O2-C3-C4 -76°; O2-C3-C4-O5 161°; C3-C4-C6-C7 -179°; C6-C7-O8-H18 0°; C6-C7-C9-F10 109°; hydrogen bond O8-H···O5 1.67 Å, 0.004
3: C1-O2-C3-C4 -77°; O2-C3-C4-O5 160°; C3-C4-C6-C7 -178°; C6-C7-O8-H18 1°; C6-C7-C9-F10 -111°; hydrogen bond O8-H···O5 1.67 Å, 0.009
4: C1-O2-C3-C4 180°; O2-C3-C4-O5 -180°; C3-C4-C6-C7 -179°; C6-C7-O8-H18 0°; C6-C7-C9-F10 121°; hydrogen bond O8-H···O5 1.69 Å, 0.040
5: C1-O2-C3-C4 -76°; O2-C3-C4-O5 1°; C3-C4-C6-C7 -180°; C6-C7-O8-H18 0°; C6-C7-C9-F10 8°; hydrogen bond O8-H···O5 1.69 Å, 0.049

### COCC(=O)/C=C(\O)C1CCC1

1: C1-O2-C3-C4 -75°; O2-C3-C4-O5 160°; C3-C4-C6-C7 -178°; C6-C7-O8-H19 1°; C6-C7-C9-C10 126°; hydrogen bond O8-H···O5 1.64 Å, 0.000
2: C1-O2-C3-C4 -179°; O2-C3-C4-O5 -180°; C3-C4-C6-C7 180°; C6-C7-O8-H19 0°; C6-C7-C9-C10 11°; hydrogen bond O8-H···O5 1.64 Å, 0.024
3: C1-O2-C3-C4 -77°; O2-C3-C4-O5 161°; C3-C4-C6-C7 -178°; C6-C7-O8-H19 1°; C6-C7-C9-C10 11°; hydrogen bond O8-H···O5 1.65 Å, 0.025
4: C1-O2-C3-C4 75°; O2-C3-C4-O5 -2°; C3-C4-C6-C7 -179°; C6-C7-O8-H19 0°; C6-C7-C9-C10 128°; hydrogen bond O8-H···O5 1.66 Å, 0.056
5: C1-O2-C3-C4 180°; O2-C3-C4-O5 178°; C3-C4-C6-C7 -180°; C6-C7-O8-H19 0°; C6-C7-C9-C10 52°; hydrogen bond O8-H···O5 1.63 Å, 0.062

### COCC(=O)/C=C(/O)CO

1: C1-O2-C3-C4 75°; O2-C3-C4-O5 -158°; C3-C4-C6-C7 -179°; C6-C7-O8-H17 -180°; C6-C7-C9-O10 175°; hydrogen bond O8-H···O10 1.85 Å, 0.000
2: C1-O2-C3-C4 -179°; O2-C3-C4-O5 180°; C3-C4-C6-C7 -179°; C6-C7-O8-H17 -180°; C6-C7-C9-O10 176°; hydrogen bond O8-H···O10 1.85 Å, 0.004
3: C1-O2-C3-C4 -180°; O2-C3-C4-O5 -178°; C3-C4-C6-C7 -180°; C6-C7-O8-H17 -180°; C6-C7-C9-O10 179°; hydrogen bond O8-H···O10 1.86 Å, 0.005
4: C1-O2-C3-C4 75°; O2-C3-C4-O5 -2°; C3-C4-C6-C7 -177°; C6-C7-O8-H17 -179°; C6-C7-C9-O10 178°; hydrogen bond O8-H···O10 1.85 Å, 0.040

### COCC(=O)/C=C(/O)OC

1: C1-O2-C3-C4 -69°; O2-C3-C4-O5 126°; C3-C4-C6-C7 -16°; C6-C7-O8-H17 -8°; C6-C7-O9-C10 142°, 0.000
2: C1-O2-C3-C4 76°; O2-C3-C4-O5 -3°; C3-C4-C6-C7 -1°; C6-C7-O8-H17 1°; C6-C7-O9-C10 -178°, 0.001
3: C1-O2-C3-C4 175°; O2-C3-C4-O5 127°; C3-C4-C6-C7 -15°; C6-C7-O8-H17 -8°; C6-C7-O9-C10 142°, 0.033
4: C1-O2-C3-C4 180°; O2-C3-C4-O5 0°; C3-C4-C6-C7 0°; C6-C7-O8-H17 1°; C6-C7-O9-C10 -178°, 0.077
5: C1-O2-C3-C4 -68°; O2-C3-C4-O5 126°; C3-C4-C6-C7 -17°; C6-C7-O8-H17 154°; C6-C7-O9-C10 125°, 0.088

### COCC(=O)/C=C(/O)[N+](=O)[O-]

1: C1-O2-C3-C4 175°; O2-C3-C4-O5 172°; C3-C4-C6-C7 -58°; C6-C7-O8-H18 -176°; C6-C7-N9-O10 170°; hydrogen bond O8-H···O10 1.92 Å, 0.000
2: C1-O2-C3-C4 -82°; O2-C3-C4-O5 170°; C3-C4-C6-C7 -53°; C6-C7-O8-H18 -178°; C6-C7-N9-O10 170°; hydrogen bond O8-H···O10 1.92 Å, 0.028
3: C1-O2-C3-C4 74°; O2-C3-C4-O5 6°; C3-C4-C6-C7 86°; C6-C7-O8-H18 -178°; C6-C7-N9-O10 179°; hydrogen bond O8-H···O10 1.92 Å, 0.055